# Reaction thermochemistry, calculated (isolated molecules, 298.15 K, from a machine-learned potential, ±0.03 eV)

reaction: type; ΔH (eV); ΔG (eV)
CCCC(Br)C(Br)N=[N+]=[N-] -> CCCC=CN=[N+]=[N-] + BrBr: reverse of the addition of bromine to the C=C bond; 1.136; 0.639
CCCC(Br)CN=[N+]=[N-] -> CCCC=CN=[N+]=[N-] + Br: reverse of the addition of hydrogen bromide to the C=C bond; 0.611; 0.152
O=C(CCl)ON1CCOCC1 + Cl -> CC(=O)ON1CCOCC1 + ClCl: reverse of the chlorination of a saturated carbon; 1.019; 0.965
CC(=O)ON1CCOCC1Cl + Cl -> CC(=O)ON1CCOCC1 + ClCl: reverse of the chlorination of a saturated carbon; 1.395; 1.356